Bonds broken and formed (calculated, isolated molecules, 298.15 K, bond dissociation enthalpies in kJ/mol, machine-learned potential, ±2 kJ/mol):

CC(=O)NC1CCN(CN)C(=O)C1 + F → NCF + CC(=O)NC1CCNC(=O)C1
Broken: C-N in CC(=O)NC1CCN(CN)C(=O)C1 371, F-H in F 570
Formed: C-F in NCF 475, N-H in CC(=O)NC1CCNC(=O)C1 448
ΔH = 941 - 923 = 18 kJ/mol

CC(=O)NC1CCN(N)C(=O)C1 + [H][H] → NN1CCC(NC=O)CC1=O + C
Broken: C-C in CC(=O)NC1CCN(N)C(=O)C1 370, H-H in [H][H] 435
Formed: C-H in NN1CCC(NC=O)CC1=O 395, C-H in C 438
ΔH = 805 - 833 = -28 kJ/mol

CC(=O)NC1CCN(O)C(=O)C1 + [H][H] → CC(=O)NC1CCNC(=O)C1 + O
Broken: N-O in CC(=O)NC1CCN(O)C(=O)C1 296, H-H in [H][H] 435
Formed: N-H in CC(=O)NC1CCNC(=O)C1 448, O-H in O 496
ΔH = 731 - 944 = -213 kJ/mol